**Conformers of Cc1ccc(/C=N\CC=O)cc1 (computed, gas phase, atoms numbered as in the SMILES, hydrogens last, ±0.1 kcal/mol)**

conformer: shape, ΔE (kcal/mol)
1: C4-C5-C6-N7 38°; C6-N7-C8-C9 149°; N7-C8-C9-O10 -160°, 0.00
2: C4-C5-C6-N7 40°; C6-N7-C8-C9 -107°; N7-C8-C9-O10 131°, 0.20
3: C4-C5-C6-N7 -132°; C6-N7-C8-C9 -101°; N7-C8-C9-O10 22°, 0.68